**Computed isomers of C12H25N5O (isolated molecules, 298.15 K, ±1.2 kJ/mol)**

{"isomer": "C1C[C@H]2CNN[C@@]2(NC[C@H]2CCNCO2)CCN1", "delta_h_relative_to_the_lowest_isomer_listed_kj_per_mol": 0.0}
{"isomer": "C1C[C@H]2CNN[C@]2(NC[C@@H]2CCNCO2)CCN1", "delta_h_relative_to_the_lowest_isomer_listed_kj_per_mol": 0.8}
{"isomer": "C1C[C@H]2CNN[C@]2(NC[C@H]2CCNCO2)CCN1", "delta_h_relative_to_the_lowest_isomer_listed_kj_per_mol": 18.6}
{"isomer": "C1C[C@H]2CNN[C@@]2(NC[C@@H]2CCNCO2)CCN1", "delta_h_relative_to_the_lowest_isomer_listed_kj_per_mol": 19.7}